# Computed conformers of CC[C@H](C[C@H](O)CO)O[C@@H]1C[C@H]2N[C@@]2(C(C)(C)C)[C@H](O)CS1 (gas phase, atoms numbered as in the SMILES, hydrogens last, machine-learned potential, ±0.1 kcal/mol)

conformer: shape | relative energy (kcal/mol)
1: C1-C2-C3-C4 -71°; C2-C3-C4-C5 152°; C3-C4-C5-O6 176°; C4-C5-O6-H32 -48°; C4-C5-C7-O8 -78° | 0.00
2: C1-C2-C3-C4 -57°; C2-C3-C4-C5 -52°; C3-C4-C5-O6 -94°; C4-C5-O6-H32 23°; C4-C5-C7-O8 -67° | 0.54
3: C1-C2-C3-C4 -170°; C2-C3-C4-C5 -58°; C3-C4-C5-O6 -60°; C4-C5-O6-H32 32°; C4-C5-C7-O8 63°; hydrogen bond O6-H···O9 1.91 Å; hydrogen bond O8-H···O6 2.26 Å | 1.16
4: C1-C2-C3-C4 57°; C2-C3-C4-C5 -89°; C3-C4-C5-O6 -73°; C4-C5-O6-H32 57°; C4-C5-C7-O8 -65°; hydrogen bond O6-H···O9 1.94 Å | 1.38
5: C1-C2-C3-C4 67°; C2-C3-C4-C5 103°; C3-C4-C5-O6 -173°; C4-C5-O6-H32 167°; C4-C5-C7-O8 59° | 2.78